# Bond dissociation enthalpies (computed, gas phase, 298.15 K, ±2 kJ/mol)

## FC(F)(F)OC1CCOCC1

bond	radicals formed	bond dissociation enthalpy (kJ/mol)
C-H	FC(F)(F)OC1C[CH]OCC1 + hydrogen atom, [H]	404.3
C-H	FC(F)(F)O[C]1CCOCC1 + hydrogen atom, [H]	412.5
C-O	[O]C(F)(F)F + [CH]1CCOCC1	418.8
C-H	FC(F)(F)OC1[CH]COCC1 + hydrogen atom, [H]	425.2
C-O	F[C](F)F + [O]C1CCOCC1	441.0
C-F	fluorine atom, [F] + F[C](F)OC1CCOCC1	533.8

## FC(F)(F)OC1COC1

bond	radicals formed	bond dissociation enthalpy (kJ/mol)
C-H	FC(F)(F)OC1[CH]OC1 + hydrogen atom, [H]	399.8
C-O	[O]C(F)(F)F + [CH]1COC1	423.0
C-H	FC(F)(F)O[C]1COC1 + hydrogen atom, [H]	424.8
C-O	F[C](F)F + [O]C1COC1	433.3
C-F	fluorine atom, [F] + F[C](F)OC1COC1	535.6